# Computed electron affinities of radicals (gas phase, 298.15 K, ±2 kJ/mol)

radical	anion	electron affinity (kJ/mol)
[CH2]C(=O)NC(C=O)=CC=C	C=CC=C(C=O)NC([CH2-])=O	204
C=CC=C(C=O)[N]C(C)=O	C=CC=C(C=O)[N-]C(C)=O	271